Reaction enthalpies from bond strengths, calculated (gas phase, 298.15 K, bond dissociation enthalpies in kcal/mol, ±0.5 kcal/mol):

O=C1OC(F)CC1[N+](=O)[O-] + CCl (chloromethane) → C (methane) + O=C1OC(F)CC1(Cl)[N+](=O)[O-]: ΔH 2.5 kcal/mol
  broken: H-C in O=C1OC(F)CC1[N+](=O)[O-] 97.5, C-Cl in CCl (chloromethane) 83.6
  formed: H-C in C (methane) 104.7, C-Cl in O=C1OC(F)CC1(Cl)[N+](=O)[O-] 73.9